Reaction enthalpies from bond strengths, computed (isolated molecules, 298.15 K, bond dissociation enthalpies in kJ/mol, ±2 kJ/mol)

CC(C)(N)CCN + ClCl → NCl + CC(C)(Cl)CCN
Broken: N-C in CC(C)(N)CCN 360.4, Cl-Cl in ClCl 242.0
Formed: N-Cl in NCl 256.4, C-Cl in CC(C)(Cl)CCN 355.6
ΔH = 602.4 - 612.0 = -9.6 kJ/mol